Calculated enthalpies of homolysis (gas phase, 298.15 K, ±0.02 eV)

Cc1cccc(C(=O)NCCc2ccccc2)c1:

| bond | radicals formed | enthalpy of homolysis (eV) |
| --- | --- | --- |
| C-C | [CH3] (methyl radical) + O=C(NCCc1ccccc1)c1c[c]ccc1 | 4.486 |
| C-C | Cc1c[c]ccc1 + O=[C]NCCc1ccccc1 | 4.416 |
| C-N | Cc1cccc([C]=O)c1 + [NH]CCc1ccccc1 | 4.238 |
| C-N | Cc1cccc(C([NH])=O)c1 + [CH2]Cc1ccccc1 | 4.193 |
| C-C | [CH2]NC(=O)c1cccc(C)c1 + [CH2]c1ccccc1 (benzyl radical) | 3.148 |
| C-C | [CH2]CNC(=O)c1cccc(C)c1 + [c]1ccccc1 (phenyl radical) | 4.562 |
| C-H | [CH2]c1cccc(C(=O)NCCc2ccccc2)c1 + [H] (hydrogen atom) | 3.899 |
| C-H | Cc1[c]ccc(C(=O)NCCc2ccccc2)c1 + [H] (hydrogen atom) | 4.885 |
| C-H | Cc1c[c]cc(C(=O)NCCc2ccccc2)c1 + [H] (hydrogen atom) | 4.881 |
| C-H | Cc1cc[c]c(C(=O)NCCc2ccccc2)c1 + [H] (hydrogen atom) | 4.822 |
| N-H | Cc1cccc(C(=O)[N]CCc2ccccc2)c1 + [H] (hydrogen atom) | 4.651 |
| C-H | Cc1cccc(C(=O)N[CH]Cc2ccccc2)c1 + [H] (hydrogen atom) | 4.035 |
| C-H | Cc1cccc(C(=O)NC[CH]c2ccccc2)c1 + [H] (hydrogen atom) | 3.895 |
| C-H | Cc1cccc(C(=O)NCCc2[c]cccc2)c1 + [H] (hydrogen atom) | 4.873 |
| C-H | Cc1cccc(C(=O)NCCc2c[c]ccc2)c1 + [H] (hydrogen atom) | 4.880 |
| C-H | Cc1cccc(C(=O)NCCc2cc[c]cc2)c1 + [H] (hydrogen atom) | 4.897 |
| C-H | Cc1[c]c(C(=O)NCCc2ccccc2)ccc1 + [H] (hydrogen atom) | 4.802 |

CC(=O)OC1CCC(CO)CC1:

| bond | radicals formed | enthalpy of homolysis (eV) |
| --- | --- | --- |
| C-C | [CH3] (methyl radical) + O=[C]OC1CCC(CO)CC1 | 4.052 |
| C-O | C[C]=O (acetyl radical) + [O]C1CCC(CO)CC1 | 4.363 |
| C-O | CC([O])=O + OCC1CC[CH]CC1 | 3.940 |
| C-C | CC(=O)OC1CC[CH]CC1 + [CH2]O | 3.727 |
| C-O | [CH2]C1CCC(OC(C)=O)CC1 + [OH] (hydroxyl radical) | 4.081 |
| C-H | [CH2]C(=O)OC1CCC(CO)CC1 + [H] (hydrogen atom) | 4.260 |
| C-H | CC(=O)O[C]1CCC(CO)CC1 + [H] (hydrogen atom) | 4.309 |
| C-H | CC(=O)OC1[CH]CC(CO)CC1 + [H] (hydrogen atom) | 4.359 |
| C-H | CC(=O)OC1C[CH]C(CO)CC1 + [H] (hydrogen atom) | 4.296 |
| C-H | CC(=O)OC1CC[C](CO)CC1 + [H] (hydrogen atom) | 4.236 |
| C-H | CC(=O)OC1CCC([CH]O)CC1 + [H] (hydrogen atom) | 4.149 |
| O-H | CC(=O)OC1CCC(C[O])CC1 + [H] (hydrogen atom) | 4.530 |

CC(C)C1CN(C(C)C)CCO1:

| bond | radicals formed | enthalpy of homolysis (eV) |
| --- | --- | --- |
| C-C | [CH3] (methyl radical) + C[CH]C1CN(C(C)C)CCO1 | 3.858 |
| C-C | C[CH]C (isopropyl radical) + CC(C)N1C[CH]OCC1 | 3.770 |
| C-N | CC(C)C1C[N]CCO1 + C[CH]C (isopropyl radical) | 3.397 |
| C-C | C[CH]N1CCOC(C(C)C)C1 + [CH3] (methyl radical) | 3.519 |
| C-H | [CH2]C(C)C1CN(C(C)C)CCO1 + [H] (hydrogen atom) | 4.404 |
| C-H | C[C](C)C1CN(C(C)C)CCO1 + [H] (hydrogen atom) | 4.226 |
| C-H | CC(C)[C]1CN(C(C)C)CCO1 + [H] (hydrogen atom) | 4.165 |
| C-H | CC(C)C1[CH]N(C(C)C)CCO1 + [H] (hydrogen atom) | 3.986 |
| C-H | C[C](C)N1CCOC(C(C)C)C1 + [H] (hydrogen atom) | 3.990 |
| C-H | [CH2]C(C)N1CCOC(C(C)C)C1 + [H] (hydrogen atom) | 4.393 |
| C-H | CC(C)C1CN(C(C)C)[CH]CO1 + [H] (hydrogen atom) | 3.986 |
| C-H | CC(C)C1CN(C(C)C)C[CH]O1 + [H] (hydrogen atom) | 4.216 |